**Geometry and vibrations (calculated, gas phase, Å, at the energy minimum)**

**CC#C/C=C\N(C)CC(C)C, C10H17N**

28
CC#C/C=C\N(C)CC(C)C
C -0.210 -1.003 0.600
H 1.649 -1.550 1.573
C -3.313 1.947 0.034
N 1.705 0.139 -0.511
H 2.751 1.885 -0.325
H 2.957 -1.531 -0.544
H -2.209 -0.887 -0.227
H -0.349 -0.106 1.207
H -3.788 2.904 0.242
H 0.817 -2.899 0.785
H -0.237 0.061 -1.273
H 3.781 0.025 -0.635
H 1.080 3.415 -0.012
H 2.940 -0.613 -2.058
C -0.657 2.191 -0.108
C -1.863 2.096 -0.038
H 0.660 -1.454 -1.311
H -3.596 1.252 0.824
C 2.905 -0.528 -0.967
C 1.742 1.492 -0.341
C -1.575 -1.603 0.297
H -1.475 -2.491 -0.331
H -3.716 1.570 -0.906
C 0.451 -0.567 -0.706
C 0.671 -1.983 1.363
C 0.748 2.397 -0.158
H -2.083 -1.901 1.214
H 0.214 -2.258 2.313

Frequencies (harmonic, cm-1): 30, 43, 71, 78, 96, 110, 163, 186, 225, 231, 260, 270, 288, 351, 357, 395, 420, 440, 481, 557, 699, 710, 768, 830, 904, 908, 931, 950, 976, 980, 1054, 1055, 1078, 1132, 1147, 1162, 1172, 1208, 1245, 1260, 1337, 1338, 1380, 1400, 1405, 1412, 1419, 1420, 1455, 1480, 1489, 1492, 1492, 1494, 1499, 1507, 1509, 1518, 1531, 1680, 2281, 2994, 3020, 3024, 3027, 3036, 3057, 3082, 3088, 3093, 3101, 3102, 3111, 3112, 3114, 3131, 3169, 3188
Zero-point energy: 6.770 eV
Entropy at 298.15 K (vibrations below 60 cm^-1 counted as 60): 491.7 J/(mol K)
Rotational constants (GHz): 1.283, 0.821, 0.552

**CC#C/C=C\N(C)CC=O, C8H11NO**

21
CC#C/C=C\N(C)CC=O
H -0.865 3.204 1.038
C 1.348 1.130 0.080
C -1.477 0.288 -0.128
N 0.058 -1.680 -0.131
H -1.561 -1.421 1.130
C -0.619 -2.725 -0.869
H 0.572 3.632 1.973
H 2.915 -0.012 -0.829
H 1.826 -2.044 -1.104
H -1.259 -3.293 -0.195
C 0.211 3.369 0.980
H -1.177 0.388 -1.187
O -2.307 1.012 0.363
C 0.866 2.165 0.484
C -0.787 -0.816 0.655
C 1.284 -1.261 -0.589
H -1.237 -2.334 -1.684
H 0.393 4.213 0.317
C 1.903 -0.066 -0.453
H 0.118 -3.401 -1.297
H -0.205 -0.346 1.446

Frequencies (harmonic, cm-1): 47, 70, 85, 101, 119, 160, 184, 203, 258, 280, 339, 373, 404, 430, 525, 562, 686, 726, 731, 772, 929, 949, 1041, 1056, 1058, 1064, 1082, 1149, 1168, 1205, 1250, 1333, 1340, 1403, 1414, 1421, 1451, 1454, 1484, 1490, 1492, 1494, 1530, 1676, 1778, 2285, 2934, 2996, 3039, 3058, 3081, 3112, 3118, 3122, 3132, 3170, 3193
Zero-point energy: 4.712 eV
Entropy at 298.15 K (vibrations below 60 cm^-1 counted as 60): 447.3 J/(mol K)
Rotational constants (GHz): 1.930, 0.999, 0.696

**CC#C/C=C\N(C)CCC(C)=O, C10H15NO**

27
CC#C/C=C\N(C)CCC(C)=O
C 0.263 0.546 -2.391
H 0.728 1.283 0.125
H 2.561 -0.105 -3.294
C 0.767 -0.849 0.358
H -1.722 0.886 -2.836
C -2.044 1.213 0.369
C -1.541 1.029 -0.718
H -0.766 -1.707 3.353
N 1.413 0.459 -1.650
C -1.015 0.813 -2.022
H -0.068 -1.185 -0.260
C 0.276 -0.701 1.778
H 3.442 0.018 -1.769
H -3.410 0.774 1.920
H -1.822 1.336 2.456
H -2.982 2.477 1.773
H 2.396 -1.380 -2.077
C 1.343 0.451 -0.200
H 1.507 -1.654 0.347
C -2.595 1.462 1.698
C 2.505 -0.299 -2.225
O 0.605 0.237 2.474
H 2.347 0.622 0.185
H -0.323 -2.758 1.976
H -1.637 -1.604 1.806
H 0.436 0.405 -3.450
C -0.664 -1.767 2.274

Frequencies (harmonic, cm-1): 46, 50, 64, 80, 109, 114, 133, 166, 170, 198, 209, 265, 279, 344, 365, 418, 436, 457, 471, 567, 595, 695, 724, 745, 767, 859, 910, 942, 954, 975, 1056, 1061, 1069, 1074, 1089, 1148, 1162, 1183, 1194, 1254, 1283, 1339, 1350, 1391, 1406, 1414, 1420, 1451, 1462, 1474, 1479, 1485, 1493, 1494, 1495, 1501, 1528, 1671, 1769, 2280, 2989, 3029, 3037, 3040, 3075, 3083, 3087, 3108, 3112, 3114, 3131, 3152, 3161, 3169, 3188
Zero-point energy: 6.265 eV
Entropy at 298.15 K (vibrations below 60 cm^-1 counted as 60): 502.5 J/(mol K)
Rotational constants (GHz): 1.169, 0.720, 0.513

**CC#C/C=C\N(C)CCc1ccccc1, C14H17N**

32
CC#C/C=C\N(C)CCc1ccccc1
H 2.593 3.720 1.188
H -2.389 -3.398 -0.836
C -0.171 -0.673 1.258
H -2.345 -2.109 3.390
H -1.406 1.090 1.406
C -0.694 -2.204 -1.312
H 3.039 3.840 -1.245
H 1.636 -2.257 -3.547
C -1.688 -2.689 -0.419
H -1.033 -0.980 3.731
H -1.481 0.274 -0.156
C 0.127 -1.848 -2.129
C 1.008 2.290 0.983
C 2.262 3.191 -0.867
H -0.094 0.997 -1.936
H 0.471 -0.387 2.093
H 0.453 -1.161 0.514
C 1.140 -1.405 -3.082
H 1.896 -0.800 -2.583
C -0.809 0.581 0.646
H 0.696 -0.802 -3.874
C 0.240 1.514 0.113
N -1.142 -1.628 1.758
C -1.791 -1.258 3.000
H -2.684 -2.922 1.383
C -1.861 -2.415 0.896
C 0.499 1.592 -1.255
H -2.485 -0.419 2.885
H 1.687 2.476 -2.807
H 0.813 2.247 2.047
C 2.011 3.122 0.500
C 1.502 2.424 -1.743

Frequencies (harmonic, cm-1): 23, 40, 52, 67, 85, 96, 108, 139, 176, 193, 254, 264, 300, 334, 352, 383, 413, 431, 442, 505, 558, 599, 629, 696, 712, 719, 751, 769, 780, 835, 861, 911, 933, 951, 988, 1004, 1018, 1030, 1042, 1050, 1054, 1057, 1075, 1103, 1148, 1153, 1172, 1180, 1198, 1233, 1255, 1281, 1314, 1335, 1350, 1365, 1394, 1410, 1419, 1453, 1478, 1486, 1488, 1492, 1494, 1497, 1504, 1529, 1533, 1632, 1654, 1676, 2282, 2996, 3036, 3040, 3050, 3084, 3097, 3105, 3114, 3130, 3135, 3163, 3169, 3174, 3185, 3188, 3192, 3205
Zero-point energy: 7.454 eV
Entropy at 298.15 K (vibrations below 60 cm^-1 counted as 60): 528.7 J/(mol K)
Rotational constants (GHz): 0.811, 0.422, 0.292